## Effects of one substituent (computed, gas phase, 298.15 K, ±2 kJ/mol)

### Addition of hydrogen cyanide to the carbonyl group with C#N

substituent: molecule, product, reaction enthalpy (kJ/mol)
methoxy: COCC(=O)CO[N+](=O)[O-], COCC(O)(C#N)CO[N+](=O)[O-], -49.2
nitro: O=C(CO[N+](=O)[O-])C[N+](=O)[O-], N#CC(O)(CO[N+](=O)[O-])C[N+](=O)[O-], -48.4
ethynyl: C#CCC(=O)CO[N+](=O)[O-], C#CCC(O)(C#N)CO[N+](=O)[O-], -45.7
benzyl: O=C(CCc1ccccc1)CO[N+](=O)[O-], N#CC(O)(CCc1ccccc1)CO[N+](=O)[O-], -45.5
hydroxy: O=C(CO)CO[N+](=O)[O-], N#CC(O)(CO)CO[N+](=O)[O-], -45.4
H: CC(=O)CO[N+](=O)[O-], CC(O)(C#N)CO[N+](=O)[O-], -44.1
cyano: N#CCC(=O)CO[N+](=O)[O-], N#CCC(O)(C#N)CO[N+](=O)[O-], -43.8
methylsulfonyl: CS(=O)(=O)CC(=O)CO[N+](=O)[O-], CS(=O)(=O)CC(O)(C#N)CO[N+](=O)[O-], -42.1

### Bond dissociation enthalpy

substituent: molecule, product, bond dissociation enthalpy (kJ/mol)
dimethylamino: CN(C)c1cccc(OCCl)c1, CN(C)c1cccc(O[CH]Cl)c1 + [H], 404.1
isopropyl: CC(C)c1cccc(OCCl)c1, CC(C)c1cccc(O[CH]Cl)c1 + [H], 404.6
methyl: Cc1cccc(OCCl)c1, Cc1cccc(O[CH]Cl)c1 + [H], 404.6
H: ClCOc1ccccc1, Cl[CH]Oc1ccccc1 + [H], 404.6
phenyl: ClCOc1cccc(-c2ccccc2)c1, Cl[CH]Oc1cccc(-c2ccccc2)c1 + [H], 404.7
methylthio: CSc1cccc(OCCl)c1, CSc1cccc(O[CH]Cl)c1 + [H], 405.0
ethyl: CCc1cccc(OCCl)c1, CCc1cccc(O[CH]Cl)c1 + [H], 405.0
amino: Nc1cccc(OCCl)c1, Nc1cccc(O[CH]Cl)c1 + [H], 405.1
mercapto: Sc1cccc(OCCl)c1, Sc1cccc(O[CH]Cl)c1 + [H], 405.2
chloro: ClCOc1cccc(Cl)c1, Cl[CH]Oc1cccc(Cl)c1 + [H], 405.3
ethynyl: C#Cc1cccc(OCCl)c1, C#Cc1cccc(O[CH]Cl)c1 + [H], 405.4
tert-butyl: CC(C)(C)c1cccc(OCCl)c1, CC(C)(C)c1cccc(O[CH]Cl)c1 + [H], 405.4
bromo: ClCOc1cccc(Br)c1, Cl[CH]Oc1cccc(Br)c1 + [H], 405.5
fluoro: Fc1cccc(OCCl)c1, Fc1cccc(O[CH]Cl)c1 + [H], 405.5
carbamoyl: NC(=O)c1cccc(OCCl)c1, NC(=O)c1cccc(O[CH]Cl)c1 + [H], 405.6
hydroxymethyl: OCc1cccc(OCCl)c1, OCc1cccc(O[CH]Cl)c1 + [H], 405.6
trifluoromethyl: FC(F)(F)c1cccc(OCCl)c1, FC(F)(F)c1cccc(O[CH]Cl)c1 + [H], 405.7
methoxy: COc1cccc(OCCl)c1, COc1cccc(O[CH]Cl)c1 + [H], 405.8
cyano: N#Cc1cccc(OCCl)c1, N#Cc1cccc(O[CH]Cl)c1 + [H], 406.0
acetyl: CC(=O)c1cccc(OCCl)c1, CC(=O)c1cccc(O[CH]Cl)c1 + [H], 406.1
methoxycarbonyl: COC(=O)c1cccc(OCCl)c1, COC(=O)c1cccc(O[CH]Cl)c1 + [H], 406.1
carboxy: O=C(O)c1cccc(OCCl)c1, O=C(O)c1cccc(O[CH]Cl)c1 + [H], 406.2
acetamido: CC(=O)Nc1cccc(OCCl)c1, CC(=O)Nc1cccc(O[CH]Cl)c1 + [H], 406.6
nitro: O=[N+]([O-])c1cccc(OCCl)c1, O=[N+]([O-])c1cccc(O[CH]Cl)c1 + [H], 406.7
formyl: O=Cc1cccc(OCCl)c1, O=Cc1cccc(O[CH]Cl)c1 + [H], 406.7
methylsulfonyl: CS(=O)(=O)c1cccc(OCCl)c1, CS(=O)(=O)c1cccc(O[CH]Cl)c1 + [H], 407.1
aminomethyl: NCc1cccc(OCCl)c1, NCc1cccc(O[CH]Cl)c1 + [H], 407.3
cyclopropyl: ClCOc1cccc(C2CC2)c1, Cl[CH]Oc1cccc(C2CC2)c1 + [H], 407.9
hydroxy: Oc1cccc(OCCl)c1, Oc1cccc(O[CH]Cl)c1 + [H], 408.5
acetoxy: CC(=O)Oc1cccc(OCCl)c1, CC(=O)Oc1cccc(O[CH]Cl)c1 + [H], 409.6
vinyl: C=Cc1cccc(OCCl)c1, C=Cc1cccc(O[CH]Cl)c1 + [H], 409.7
benzyl: ClCOc1cccc(Cc2ccccc2)c1, Cl[CH]Oc1cccc(Cc2ccccc2)c1 + [H], 410.8

### Deprotonation enthalpy

substituent: molecule, product, deprotonation enthalpy (kJ/mol)
nitro: O=[N+]([O-])CCCc1ccccc1, O=[N+]([O-])[CH-]CCc1ccccc1, 1474.5
formyl: O=CCCCc1ccccc1, O=C[CH-]CCc1ccccc1, 1506.4
acetyl: CC(=O)CCCc1ccccc1, CC(=O)[CH-]CCc1ccccc1, 1517.4
carboxy: O=C(O)CCCc1ccccc1, O=C(O)[CH-]CCc1ccccc1, 1528.1
methylsulfonyl: CS(=O)(=O)CCCc1ccccc1, CS(=O)(=O)[CH-]CCc1ccccc1, 1531.7
methoxycarbonyl: COC(=O)CCCc1ccccc1, COC(=O)[CH-]CCc1ccccc1, 1540.4
carbamoyl: NC(=O)CCCc1ccccc1, NC(=O)[CH-]CCc1ccccc1, 1552.0
cyano: N#CCCCc1ccccc1, N#C[CH-]CCc1ccccc1, 1554.7
methylsulfinyl: CS(=O)CCCc1ccccc1, CS(=O)[CH-]CCc1ccccc1, 1558.6